## Bond strengths, calculated (gas phase, 298.15 K, ±0.5 kcal/mol)

### NCC=CCC1CC1

| bond | radicals formed | bond dissociation enthalpy (kcal/mol) |
| --- | --- | --- |
| C-H | NCC=CCC1[CH]C1 + [H] (hydrogen atom) | 108.8 |
| C-H | NC[C]=CCC1CC1 + [H] (hydrogen atom) | 108.5 |
| C-H | NCC=[C]CC1CC1 + [H] (hydrogen atom) | 108.2 |
| C-H | NCC=CC[C]1CC1 + [H] (hydrogen atom) | 106.7 |
| N-H | [NH]CC=CCC1CC1 + [H] (hydrogen atom) | 100.3 |
| C-C | [CH]=CCN + [CH2]C1CC1 | 98.1 |
| C-C | [CH2]N + [CH]=CCC1CC1 | 93.6 |
| C-C | [CH2]C=CCN + [CH]1CC1 | 83.9 |
| C-H | NCC=C[CH]C1CC1 + [H] (hydrogen atom) | 83.6 |
| C-H | N[CH]C=CCC1CC1 + [H] (hydrogen atom) | 77.8 |
| C-N | [NH2] (amino radical) + [CH2]C=CCC1CC1 | 70.9 |

### NCCCc1cccc(CN)c1

| bond | radicals formed | bond dissociation enthalpy (kcal/mol) |
| --- | --- | --- |
| C-H | NCCCc1[c]ccc(CN)c1 + [H] (hydrogen atom) | 112.6 |
| C-H | NCCCc1cc[c]c(CN)c1 + [H] (hydrogen atom) | 112.6 |
| C-H | NCCCc1[c]c(CN)ccc1 + [H] (hydrogen atom) | 112.5 |
| C-H | NCCCc1c[c]cc(CN)c1 + [H] (hydrogen atom) | 112.2 |
| C-C | [CH2]CCN + NCc1c[c]ccc1 | 103.3 |
| N-H | [NH]Cc1cccc(CCCN)c1 + [H] (hydrogen atom) | 100.1 |
| C-H | NC[CH]Cc1cccc(CN)c1 + [H] (hydrogen atom) | 99.4 |
| N-H | [NH]CCCc1cccc(CN)c1 + [H] (hydrogen atom) | 99.4 |
| C-C | NCCCc1c[c]ccc1 + [CH2]N | 94.9 |
| C-H | N[CH]CCc1cccc(CN)c1 + [H] (hydrogen atom) | 92.1 |
| C-H | NCC[CH]c1cccc(CN)c1 + [H] (hydrogen atom) | 88.3 |
| C-N | [NH2] (amino radical) + [CH2]CCc1cccc(CN)c1 | 86.1 |
| C-C | [CH2]N + [CH2]Cc1cccc(CN)c1 | 83.1 |
| C-H | N[CH]c1cccc(CCCN)c1 + [H] (hydrogen atom) | 80.5 |
| C-C | [CH2]CN + [CH2]c1cccc(CN)c1 | 78.1 |
| C-N | [CH2]c1cccc(CCCN)c1 + [NH2] (amino radical) | 73.1 |

### CP(C)OB(O)C1CN1

| bond | radicals formed | bond dissociation enthalpy (kcal/mol) |
| --- | --- | --- |
| B-O | CP(C)O[B]C1CN1 + [OH] (hydroxyl radical) | 152.6 |
| O-H | CP(C)OB([O])C1CN1 + [H] (hydrogen atom) | 120.2 |
| C-B | CP(C)O[B]O + [CH]1CN1 | 111.8 |
| B-O | CP(C)[O] + O[B]C1CN1 | 110.0 |
| C-H | CP(C)OB(O)C1[CH]N1 + [H] (hydrogen atom) | 105.1 |
| C-H | CP(C)OB(O)[C]1CN1 + [H] (hydrogen atom) | 99.8 |
| C-H | [CH2]P(C)OB(O)C1CN1 + [H] (hydrogen atom) | 98.9 |
| N-H | CP(C)OB(O)C1C[N]1 + [H] (hydrogen atom) | 95.2 |
| O-P | C[P]C + [O]B(O)C1CN1 | 95.1 |
| C-P | [CH3] (methyl radical) + C[P]OB(O)C1CN1 | 74.4 |

### O=C(NCCO)NCC(F)(F)F

| bond | radicals formed | bond dissociation enthalpy (kcal/mol) |
| --- | --- | --- |
| C-F | O=C(NCCO)NC[C](F)F + [F] (fluorine atom) | 127.7 |
| O-H | [O]CCNC(=O)NCC(F)(F)F + [H] (hydrogen atom) | 105.4 |
| N-H | O=C([N]CC(F)(F)F)NCCO + [H] (hydrogen atom) | 103.2 |
| N-H | O=C([N]CCO)NCC(F)(F)F + [H] (hydrogen atom) | 102.6 |
| C-O | [CH2]CNC(=O)NCC(F)(F)F + [OH] (hydroxyl radical) | 96.5 |
| C-N | O=[C]NCCO + [NH]CC(F)(F)F | 95.5 |
| C-N | O=[C]NCC(F)(F)F + [NH]CCO | 95.5 |
| C-H | O=C(N[CH]C(F)(F)F)NCCO + [H] (hydrogen atom) | 94.9 |
| C-H | O=C(N[CH]CO)NCC(F)(F)F + [H] (hydrogen atom) | 93.8 |
| C-N | [NH]C(=O)NCC(F)(F)F + [CH2]CO | 93.8 |
| C-C | [CH2]NC(=O)NCCO + F[C](F)F | 92.9 |
| C-N | [NH]C(=O)NCCO + [CH2]C(F)(F)F | 92.5 |
| C-H | O=C(NC[CH]O)NCC(F)(F)F + [H] (hydrogen atom) | 92.3 |
| C-C | [CH2]NC(=O)NCC(F)(F)F + [CH2]O | 82.6 |

### CC(=O)Nc1c[nH]c2cc(S(C)(=O)=O)ccc12

| bond | radicals formed | bond dissociation enthalpy (kcal/mol) |
| --- | --- | --- |
| C-H | CC(=O)Nc1[c][nH]c2cc(S(C)(=O)=O)ccc12 + [H] (hydrogen atom) | 118.3 |
| C-N | CC([NH])=O + CS(=O)(=O)c1ccc2[c]c[nH]c2c1 | 116.4 |
| C-H | CC(=O)Nc1c[nH]c2[c]c(S(C)(=O)=O)ccc12 + [H] (hydrogen atom) | 115.7 |
| C-H | CC(=O)Nc1c[nH]c2cc(S(C)(=O)=O)[c]cc12 + [H] (hydrogen atom) | 114.9 |
| C-H | CC(=O)Nc1c[nH]c2cc(S(C)(=O)=O)c[c]c12 + [H] (hydrogen atom) | 112.9 |
| C-H | [CH2]S(=O)(=O)c1ccc2c(NC(C)=O)c[nH]c2c1 + [H] (hydrogen atom) | 104.0 |
| C-H | [CH2]C(=O)Nc1c[nH]c2cc(S(C)(=O)=O)ccc12 + [H] (hydrogen atom) | 97.6 |
| N-H | CC(=O)[N]c1c[nH]c2cc(S(C)(=O)=O)ccc12 + [H] (hydrogen atom) | 90.2 |
| C-C | [CH3] (methyl radical) + CS(=O)(=O)c1ccc2c(N[C]=O)c[nH]c2c1 | 89.6 |
| N-H | CC(=O)NC1=C[N]c2cc(S(C)(=O)=O)ccc21 + [H] (hydrogen atom) | 87.8 |
| C-S | CC(=O)Nc1c[nH]c2c[c]ccc12 + C[S](=O)=O | 84.8 |
| C-N | C[C]=O (acetyl radical) + CS(=O)(=O)c1ccc2c([NH])c[nH]c2c1 | 80.4 |
| C-S | CC(=O)Nc1c[nH]c2cc([S](=O)=O)ccc12 + [CH3] (methyl radical) | 71.6 |

### COC(=O)c1cc(Br)nc(S(C)(=O)=O)n1

| bond | radicals formed | bond dissociation enthalpy (kcal/mol) |
| --- | --- | --- |
| C-H | COC(=O)c1[c]c(Br)nc(S(C)(=O)=O)n1 + [H] (hydrogen atom) | 117.4 |
| C-H | [CH2]S(=O)(=O)c1nc(Br)cc(C(=O)OC)n1 + [H] (hydrogen atom) | 105.0 |
| C-O | C[O] (methoxy radical) + CS(=O)(=O)c1nc(Br)cc([C]=O)n1 | 102.7 |
| C-H | [CH2]OC(=O)c1cc(Br)nc(S(C)(=O)=O)n1 + [H] (hydrogen atom) | 99.8 |
| C-C | CO[C]=O + CS(=O)(=O)c1n[c]cc(Br)n1 | 99.8 |
| C-O | [CH3] (methyl radical) + CS(=O)(=O)c1nc(Br)cc(C([O])=O)n1 | 90.5 |
| C-Br | COC(=O)c1c[c]nc(S(C)(=O)=O)n1 + [Br] (bromine atom) | 77.1 |
| C-S | COC(=O)c1cc(Br)nc([S](=O)=O)n1 + [CH3] (methyl radical) | 74.9 |
| C-S | COC(=O)c1cc(Br)n[c]n1 + C[S](=O)=O | 73.6 |